Computed positions (bohr), molecules relaxed and distorted. Atoms in the order of the SMILES, hydrogens last

Nc1ccc([C@@H]2CC[C@H](CC(=O)O)C2)cc1:

Relaxed:
atom,x (bohr),y (bohr),z (bohr)
N1,-1.120,-10.165,-2.000
C2,-0.985,-7.528,-1.810
C3,0.977,-6.377,-0.471
C4,1.175,-3.767,-0.380
C5,-0.562,-2.207,-1.613
C6,-0.352,0.625,-1.512
C7,2.114,1.709,-2.623
C8,2.539,4.264,-1.278
C9,0.380,4.516,0.657
C10,1.149,5.968,3.005
C11,-1.009,6.434,4.794
O12,-3.219,6.176,4.328
O13,-0.183,7.242,7.072
C14,-0.426,1.789,1.135
C15,-2.505,-3.379,-2.944
C16,-2.726,-5.994,-3.053
H17,-2.872,-10.819,-2.342
H18,-0.329,-11.081,-0.534
H19,2.354,-7.541,0.495
H20,2.715,-2.934,0.678
H21,-1.944,1.413,-2.572
H22,3.668,0.416,-2.218
H23,2.004,1.888,-4.671
H24,4.358,4.267,-0.302
H25,2.563,5.852,-2.589
H26,-1.212,5.496,-0.219
H27,1.919,7.820,2.514
H28,2.642,4.979,4.032
H29,-1.676,7.535,8.077
H30,-2.269,1.632,2.035
H31,0.969,0.851,2.343
H32,-3.885,-2.222,-3.920
H33,-4.253,-6.847,-4.113

0.0270 hartree higher:
atom,x (bohr),y (bohr),z (bohr)
N1,-1.120,-10.155,-1.981
C2,-0.987,-7.567,-1.865
C3,1.018,-6.365,-0.469
C4,1.213,-3.748,-0.362
C5,-0.503,-2.137,-1.645
C6,-0.364,0.612,-1.486
C7,2.110,1.666,-2.628
C8,2.597,4.256,-1.292
C9,0.372,4.495,0.707
C10,1.158,5.959,2.952
C11,-1.060,6.479,4.898
O12,-3.173,6.225,4.327
O13,-0.179,7.336,7.087
C14,-0.477,1.770,1.092
C15,-2.476,-3.428,-2.908
C16,-2.743,-5.980,-3.058
H17,-2.910,-10.883,-2.299
H18,-0.344,-11.045,-0.587
H19,2.363,-7.609,0.536
H20,2.715,-2.916,0.617
H21,-1.929,1.442,-2.593
H22,3.729,0.434,-2.221
H23,2.019,1.857,-4.668
H24,4.384,4.274,-0.298
H25,2.573,5.852,-2.620
H26,-1.152,5.484,-0.222
H27,1.876,7.793,2.511
H28,2.642,4.923,3.973
H29,-1.653,7.498,8.033
H30,-2.226,1.617,1.943
H31,0.972,0.862,2.305
H32,-3.900,-2.214,-3.951
H33,-4.202,-6.807,-4.157

O=CC[C@@H](O)COc1ccccc1:

0.1344 hartree higher:
atom,x (bohr),y (bohr),z (bohr)
O1,-1.348,-6.727,-0.517
C2,-3.388,-5.521,-0.458
C3,-3.738,-3.450,1.594
C4,-1.578,-2.908,3.453
O5,-0.611,-4.739,4.530
C6,0.234,-1.410,2.086
O7,-0.845,0.721,0.857
C8,0.707,2.241,-0.710
C9,3.319,2.173,-0.917
C10,4.503,3.762,-2.398
C11,3.402,5.797,-3.452
C12,0.675,5.960,-3.196
C13,-0.458,4.382,-1.668
H14,-4.571,-5.960,-1.931
H15,-5.400,-4.584,2.964
H16,-4.520,-1.972,0.943
H17,-2.563,-1.502,4.797
H18,0.179,-6.039,3.142
H19,1.408,-2.422,0.558
H20,1.925,-0.754,3.325
H21,4.314,0.537,-0.134
H22,6.594,3.511,-2.572
H23,4.568,7.201,-4.648
H24,-0.368,7.640,-3.790
H25,-2.598,4.467,-1.350

Relaxed:
atom,x (bohr),y (bohr),z (bohr)
O1,-1.166,-6.689,-0.471
C2,-3.151,-5.552,-0.381
C3,-3.821,-3.647,1.611
C4,-1.636,-2.870,3.314
O5,-0.529,-4.959,4.554
C6,0.391,-1.396,1.905
O7,-0.796,0.742,0.808
C8,0.682,2.341,-0.568
C9,3.272,2.040,-0.900
C10,4.595,3.798,-2.353
C11,3.366,5.826,-3.464
C12,0.770,6.104,-3.118
C13,-0.570,4.377,-1.681
H14,-4.621,-5.919,-1.812
H15,-5.331,-4.490,2.748
H16,-4.637,-1.995,0.683
H17,-2.382,-1.652,4.798
H18,-0.020,-6.121,3.246
H19,1.257,-2.572,0.444
H20,1.846,-0.820,3.251
H21,4.268,0.477,-0.052
H22,6.608,3.560,-2.602
H23,4.409,7.176,-4.585
H24,-0.216,7.674,-3.978
H25,-2.584,4.567,-1.394

C#C[C@@H]1COC(=O)[C@@H]1C(N)=O:

Relaxed:
atom,x (bohr),y (bohr),z (bohr)
C1,-0.064,4.851,-1.845
C2,0.881,3.103,-0.734
C3,2.022,0.921,0.519
C4,3.757,-0.523,-1.287
O5,2.110,-2.159,-2.706
C6,-0.057,-2.547,-1.433
O7,-1.725,-3.853,-2.244
C8,0.061,-1.141,1.069
C9,-2.376,-0.181,2.259
N10,-4.529,-1.194,1.369
O11,-2.258,1.365,3.956
H12,-0.903,6.411,-2.786
H13,3.002,1.517,2.224
H14,4.734,0.681,-2.627
H15,5.107,-1.687,-0.255
H16,0.880,-2.470,2.427
H17,-6.166,-0.636,2.145
H18,-4.480,-2.463,-0.049

0.1774 hartree higher:
atom,x (bohr),y (bohr),z (bohr)
C1,-0.169,4.813,-1.556
C2,0.926,3.401,-0.667
C3,2.042,0.908,0.686
C4,3.778,-0.488,-1.449
O5,2.028,-1.790,-2.650
C6,-0.025,-2.607,-1.370
O7,-1.859,-3.847,-2.429
C8,0.066,-1.002,1.310
C9,-2.450,-0.283,2.212
N10,-4.494,-1.248,1.443
O11,-2.256,1.488,3.938
H12,-0.697,6.117,-2.895
H13,2.942,1.649,1.934
H14,4.660,0.811,-2.648
H15,5.160,-1.709,-0.349
H16,0.795,-2.486,2.581
H17,-6.153,-0.620,2.279
H18,-4.540,-2.312,0.006

O=C(O)[C@@H]1C[C@@H]1Br:

0.0047 hartree higher:
atom,x (bohr),y (bohr),z (bohr)
O1,-0.077,-3.375,-1.745
C2,-0.866,-2.309,0.086
O3,-1.908,-3.510,2.067
C4,-0.786,0.545,0.565
C5,-0.132,2.120,-1.658
C6,1.688,1.903,0.506
Br7,4.840,0.087,0.041
H8,-1.788,-5.327,1.658
H9,-2.162,1.106,1.936
H10,-1.145,3.930,-1.828
H11,0.416,1.181,-3.319
H12,1.882,3.408,1.842

Relaxed:
atom,x (bohr),y (bohr),z (bohr)
O1,-0.057,-3.327,-1.754
C2,-0.850,-2.269,0.093
O3,-1.903,-3.501,2.058
C4,-0.803,0.495,0.547
C5,-0.104,2.177,-1.646
C6,1.696,1.878,0.479
Br7,4.812,0.139,0.035
H8,-1.843,-5.275,1.635
H9,-2.129,1.157,1.948
H10,-1.074,3.960,-1.843
H11,0.340,1.176,-3.367
H12,1.909,3.397,1.818

OB(O)[C@@H]1C[C@H]1/C=C\F:

0.0832 hartree higher:
atom,x (bohr),y (bohr),z (bohr)
O1,-1.493,3.330,-3.247
B2,0.100,1.329,-3.507
O3,1.596,1.187,-5.499
C4,-0.315,-0.846,-1.651
C5,-2.275,-1.656,-0.080
C6,-0.606,-0.092,1.386
C7,1.235,-1.570,3.118
C8,1.953,-0.451,5.279
F9,1.596,1.875,5.665
H10,-1.896,4.490,-4.369
H11,1.660,2.830,-6.744
H12,1.220,-2.322,-1.784
H13,-4.155,-0.610,-0.544
H14,-2.776,-3.636,0.440
H15,-0.622,1.918,1.835
H16,1.369,-3.454,3.051
H17,3.123,-1.604,6.556

Relaxed:
atom,x (bohr),y (bohr),z (bohr)
O1,-1.746,3.172,-3.157
B2,-0.036,1.254,-3.475
O3,1.658,1.144,-5.424
C4,-0.025,-0.900,-1.502
C5,-2.440,-1.568,-0.126
C6,-0.418,-0.189,1.276
C7,1.066,-1.550,3.187
C8,2.051,-0.532,5.253
F9,1.766,1.937,5.796
H10,-1.680,4.488,-4.396
H11,1.592,2.532,-6.585
H12,1.276,-2.446,-1.802
H13,-4.120,-0.522,-0.620
H14,-2.732,-3.533,0.346
H15,-0.750,1.788,1.650
H16,1.398,-3.551,2.913
H17,3.139,-1.523,6.664

CO/C=C(\O)C[Si](C)(C)C:

Relaxed:
atom,x (bohr),y (bohr),z (bohr)
C1,7.581,1.486,0.152
O2,5.483,3.151,0.129
C3,3.510,2.251,-1.322
C4,1.168,2.368,-0.386
O5,0.757,3.271,2.000
C6,-1.162,1.528,-1.702
Si7,-2.868,-1.124,-0.018
C8,-5.164,-2.532,-2.306
C9,-0.489,-3.536,0.959
C10,-4.604,0.094,2.796
H11,9.053,2.386,1.262
H12,8.274,1.167,-1.767
H13,7.072,-0.326,0.995
H14,3.942,1.586,-3.205
H15,2.385,3.780,2.643
H16,-2.455,3.128,-1.919
H17,-0.662,0.887,-3.598
H18,-6.527,-1.128,-2.950
H19,-4.202,-3.288,-3.965
H20,-6.219,-4.074,-1.433
H21,-1.399,-5.150,1.865
H22,0.575,-4.237,-0.663
H23,0.857,-2.731,2.296
H24,-5.993,1.518,2.249
H25,-5.609,-1.430,3.754
H26,-3.302,0.963,4.132

0.0240 hartree higher:
atom,x (bohr),y (bohr),z (bohr)
C1,7.581,1.486,0.152
O2,5.483,3.151,0.129
C3,3.510,2.251,-1.322
C4,0.933,2.379,-0.293
O5,0.757,3.271,2.000
C6,-1.162,1.528,-1.702
Si7,-2.868,-1.124,-0.018
C8,-5.164,-2.532,-2.306
C9,-0.489,-3.536,0.959
C10,-4.604,0.094,2.796
H11,9.053,2.386,1.262
H12,8.274,1.167,-1.767
H13,7.072,-0.326,0.995
H14,3.942,1.586,-3.205
H15,2.385,3.780,2.643
H16,-2.455,3.128,-1.919
H17,-0.662,0.887,-3.598
H18,-6.527,-1.128,-2.950
H19,-4.202,-3.288,-3.965
H20,-6.219,-4.074,-1.433
H21,-1.399,-5.150,1.865
H22,0.575,-4.237,-0.663
H23,0.857,-2.731,2.296
H24,-5.993,1.518,2.249
H25,-5.609,-1.430,3.754
H26,-3.302,0.963,4.132